**Calculated bond dissociation enthalpies (isolated molecules, 298.15 K, from a machine-learned potential, ±2 kJ/mol)**

CS(=O)(=O)CC(=O)C=CCC#N

bond,radicals formed,bond dissociation enthalpy (kJ/mol)
C-H,CS(=O)(=O)CC(=O)C=[C]CC#N + hydrogen atom ([H]),460.2
C-H,CS(=O)(=O)CC(=O)[C]=CCC#N + hydrogen atom ([H]),451.1
C-H,[CH2]S(=O)(=O)CC(=O)C=CCC#N + hydrogen atom ([H]),438.2
C-C,[CH2]C=CC(=O)CS(C)(=O)=O + [C]#N,423.3
C-H,CS(=O)(=O)[CH]C(=O)C=CCC#N + hydrogen atom ([H]),418.8
C-C,CS(=O)(=O)C[C]=O + [CH]=CCC#N,417.0
C-C,[CH]=CC(=O)CS(C)(=O)=O + [CH2]C#N,391.8
C-C,[CH2]S(C)(=O)=O + N#CCC=C[C]=O,358.4
C-H,CS(=O)(=O)CC(=O)C=C[CH]C#N + hydrogen atom ([H]),335.6
C-S,methyl radical ([CH3]) + N#CCC=CC(=O)C[S](=O)=O,311.4
C-S,C[S](=O)=O + [CH2]C(=O)C=CCC#N,266.7

CS(=O)(=O)CC(=O)C=CCC(F)(F)F

bond,radicals formed,bond dissociation enthalpy (kJ/mol)
C-F,CS(=O)(=O)CC(=O)C=CC[C](F)F + fluorine atom ([F]),534.4
C-H,CS(=O)(=O)CC(=O)C=[C]CC(F)(F)F + hydrogen atom ([H]),461.2
C-H,CS(=O)(=O)CC(=O)[C]=CCC(F)(F)F + hydrogen atom ([H]),459.0
C-H,[CH2]S(=O)(=O)CC(=O)C=CCC(F)(F)F + hydrogen atom ([H]),437.9
C-C,[CH]=CC(=O)CS(C)(=O)=O + [CH2]C(F)(F)F,433.5
C-H,CS(=O)(=O)[CH]C(=O)C=CCC(F)(F)F + hydrogen atom ([H]),416.5
C-C,CS(=O)(=O)C[C]=O + [CH]=CCC(F)(F)F,415.2
C-H,CS(=O)(=O)CC(=O)C=C[CH]C(F)(F)F + hydrogen atom ([H]),363.4
C-C,[CH2]S(C)(=O)=O + O=[C]C=CCC(F)(F)F,358.6
C-C,[CH2]C=CC(=O)CS(C)(=O)=O + F[C](F)F,342.8
C-S,methyl radical ([CH3]) + O=C(C=CCC(F)(F)F)C[S](=O)=O,311.2
C-S,C[S](=O)=O + [CH2]C(=O)C=CCC(F)(F)F,270.6